Reaction energies, calculated (gas phase, 298.15 K, ±3 kJ/mol)

reaction	type	reaction enthalpy (kJ/mol)
NCSCF + ClCl ⇌ NC(Cl)SCF + Cl	chlorination of a saturated carbon	-127
NCSCF + OO ⇌ NCS(=O)CF + O	oxidation of the sulfur atom with hydrogen peroxide	-198
COC1COC(N)C1 + ClCl ⇌ COC1COC(N)(Cl)C1 + Cl	chlorination of a saturated carbon	-145
COC1COC(N)C1 + ClCl ⇌ COC1(Cl)COC(N)C1 + Cl	chlorination of a saturated carbon	-137
NCc1ccc(C=O)s1 + C ⇌ CN + Cc1ccc(C=O)s1	exchange of groups with methane	17
NCc1ccc(C=O)s1 + OO ⇌ NCc1ccc(C(=O)O)s1 + O	oxidation of the C(=O)-H group with hydrogen peroxide	-360